Computed vibrations (isolated molecules, harmonic)

**CC(=O)NC/C=C\C(=O)CC#N, C8H10N2O2**

Vibrational wavenumbers, cm⁻¹: 28, 61, 68, 82, 96, 109, 139, 179, 231, 275, 338, 359, 388, 410, 422, 463, 522, 584, 617, 661, 722, 750, 823, 866, 948, 974, 983, 1002, 1017, 1061, 1098, 1108, 1163, 1223, 1242, 1281, 1300, 1317, 1372, 1407, 1444, 1456, 1478, 1491, 1496, 1553, 1690, 1734, 1761, 2298, 3057, 3061, 3086, 3136, 3136, 3147, 3158, 3162, 3186, 3669
Zero-point energy: 4.704 eV
Entropy at 298.15 K (vibrations below 60 cm^-1 counted as 60): 478.2 J/(mol K)
Rotational constants (GHz): 1.430, 0.577, 0.503

**CC(=O)NC/C=C/C(=O)CC(C)(C)C, C11H19NO2**

Vibrational wavenumbers, cm⁻¹: 21, 33, 37, 49, 60, 72, 139, 154, 177, 190, 234, 249, 282, 293, 306, 310, 342, 374, 393, 417, 426, 437, 462, 524, 573, 611, 644, 676, 770, 842, 854, 896, 919, 942, 954, 957, 966, 991, 1011, 1027, 1055, 1060, 1062, 1093, 1134, 1166, 1230, 1249, 1271, 1279, 1288, 1310, 1320, 1335, 1358, 1390, 1403, 1406, 1409, 1434, 1470, 1479, 1485, 1487, 1489, 1492, 1495, 1512, 1515, 1521, 1547, 1692, 1719, 1746, 3023, 3026, 3033, 3052, 3057, 3065, 3100, 3101, 3102, 3105, 3107, 3108, 3122, 3127, 3136, 3157, 3159, 3186, 3657
Zero-point energy: 7.807 eV
Entropy at 298.15 K (vibrations below 60 cm^-1 counted as 60): 549.6 J/(mol K)
Rotational constants (GHz): 1.148, 0.294, 0.261

**CC(=O)NC/C=C\C(=O)CC(C)(C)C, C11H19NO2**

Vibrational wavenumbers, cm⁻¹: 18, 20, 41, 51, 54, 84, 114, 163, 188, 220, 244, 277, 284, 294, 308, 319, 352, 385, 394, 426, 435, 458, 495, 555, 616, 640, 660, 747, 761, 813, 872, 881, 929, 941, 953, 955, 964, 966, 1008, 1013, 1047, 1056, 1060, 1081, 1123, 1136, 1227, 1239, 1244, 1273, 1282, 1312, 1320, 1341, 1393, 1404, 1407, 1409, 1434, 1442, 1474, 1480, 1482, 1487, 1489, 1491, 1492, 1512, 1515, 1521, 1542, 1655, 1723, 1739, 3024, 3027, 3033, 3039, 3058, 3083, 3099, 3100, 3104, 3105, 3108, 3111, 3118, 3142, 3144, 3147, 3166, 3185, 3634
Zero-point energy: 7.821 eV
Entropy at 298.15 K (vibrations below 60 cm^-1 counted as 60): 542.7 J/(mol K)
Rotational constants (GHz): 1.789, 0.275, 0.262

**CC(=O)NC/C=C\C(=O)CC(C)C, C10H17NO2**

Vibrational wavenumbers, cm⁻¹: 18, 35, 47, 50, 61, 98, 109, 134, 192, 227, 246, 265, 292, 313, 353, 359, 409, 429, 447, 498, 548, 596, 625, 660, 736, 778, 845, 866, 897, 915, 934, 957, 980, 988, 1009, 1013, 1058, 1074, 1092, 1123, 1136, 1180, 1207, 1237, 1257, 1281, 1313, 1320, 1369, 1391, 1404, 1406, 1408, 1422, 1444, 1452, 1475, 1482, 1492, 1495, 1501, 1512, 1520, 1542, 1664, 1734, 1739, 3008, 3026, 3029, 3043, 3058, 3059, 3087, 3098, 3104, 3112, 3128, 3144, 3144, 3148, 3163, 3184, 3635
Zero-point energy: 7.056 eV
Entropy at 298.15 K (vibrations below 60 cm^-1 counted as 60): 525.2 J/(mol K)
Rotational constants (GHz): 1.896, 0.302, 0.289